## Proton affinities (calculated, isolated molecules, 298.15 K, ±1.9 kJ/mol)

### CN(C)c1cncs1

| ion formed | atom | proton affinity (kJ/mol) |
| --- | --- | --- |
| CN(C)c1c[nH+]cs1 | N | 947 |
| C[NH+](C)c1cncs1 | N | 894 |

### COC(=O)c1cncs1

| ion formed | atom | proton affinity (kJ/mol) |
| --- | --- | --- |
| COC(=O)c1c[nH+]cs1 | N | 895 |
| COC(=[OH+])c1cncs1 | O | 820 |
| C[OH+]C(=O)c1cncs1 | O | 727 |

### CS(=O)(=O)c1cncs1

| ion formed | atom | proton affinity (kJ/mol) |
| --- | --- | --- |
| CS(=O)(=O)c1c[nH+]cs1 | N | 870 |
| CS(=O)(=[OH+])c1cncs1 | O | 793 |

### Cc1cncs1

| ion formed | atom | proton affinity (kJ/mol) |
| --- | --- | --- |
| Cc1c[nH+]cs1 | N | 919 |

### Clc1ccc(-c2cncs2)cc1

| ion formed | atom | proton affinity (kJ/mol) |
| --- | --- | --- |
| Clc1ccc(-c2c[nH+]cs2)cc1 | N | 915 |

### Clc1cncs1

| ion formed | atom | proton affinity (kJ/mol) |
| --- | --- | --- |
| Clc1c[nH+]cs1 | N | 884 |

### FC(F)(F)c1cncs1

| ion formed | atom | proton affinity (kJ/mol) |
| --- | --- | --- |
| FC(F)(F)c1c[nH+]cs1 | N | 863 |

### FC(F)c1cncs1

| ion formed | atom | proton affinity (kJ/mol) |
| --- | --- | --- |
| FC(F)c1c[nH+]cs1 | N | 877 |

### FCc1cncs1

| ion formed | atom | proton affinity (kJ/mol) |
| --- | --- | --- |
| FCc1c[nH+]cs1 | N | 900 |

### Fc1ccc(-c2cncs2)cc1

| ion formed | atom | proton affinity (kJ/mol) |
| --- | --- | --- |
| Fc1ccc(-c2c[nH+]cs2)cc1 | N | 916 |

### N#CCc1cncs1

| ion formed | atom | proton affinity (kJ/mol) |
| --- | --- | --- |
| N#CCc1c[nH+]cs1 | N | 887 |
| [NH+]#CCc1cncs1 | N | 779 |

### N#Cc1cncs1

| ion formed | atom | proton affinity (kJ/mol) |
| --- | --- | --- |
| N#Cc1c[nH+]cs1 | N | 845 |
| [NH+]#Cc1cncs1 | N | 784 |